Isomers, calculated (gas phase, 298.15 K)

C18H28N2O (±0.3 kcal/mol)

| isomer | ΔH relative to the lowest isomer listed (kcal/mol) |
| --- | --- |
| COc1ccc(NC[C@@H]2CCC[C@@H]3[C@@H](CN)CC[C@H]23)cc1 | 0.0 |
| COc1ccc(NC[C@@H]2CCC[C@@H]3[C@H](CN)CC[C@H]23)cc1 | 0.2 |
| COc1ccc(NC[C@@H]2CCC[C@@H]3[C@H](CN)CC[C@@H]23)cc1 | 0.9 |
| COc1ccc(NC[C@@H]2CCC[C@H]3[C@@H](CN)CC[C@@H]23)cc1 | 3.4 |

C9H13N3O (±0.6 kcal/mol)

| isomer | ΔH relative to the lowest isomer listed (kcal/mol) |
| --- | --- |
| NCCNc1cccc(C(N)=O)c1 | 0.0 |
| CC(=O)Nc1cncc(N(C)C)c1 | 13.6 |
| CCC(=O)Nc1[nH]cc2c1CCN2 | 17.2 |
| C(=C\C1CCCCC1)/c1nnno1 | 61.4 |

C11H17NOS (±0.6 kcal/mol)

| isomer | ΔH relative to the lowest isomer listed (kcal/mol) |
| --- | --- |
| CC(C)(C)CNC(=O)Cc1cccs1 | 0.0 |
| CC(C)CC(=O)N(C)Cc1cccs1 | 10.9 |
| c1nc(CSC2CCCCCC2)co1 | 26.1 |
| Cc1ccc([C@@H](CN)C[S@](C)=O)cc1 | 27.6 |
| c1cc(CCC[C@@H]2NCCCS2)co1 | 31.8 |
| COc1ccc(CSCN(C)C)cc1 | 35.5 |
| S[C@@H]1CCC[C@H]1CCCc1cnoc1 | 46.7 |
| C=CC#C[C@@]1(S)OCCCC[C@H]1CN | 77.2 |

C14H11NO (±0.3 kcal/mol)

| isomer | ΔH relative to the lowest isomer listed (kcal/mol) |
| --- | --- |
| CC#C/C=C/C(=O)Cc1ccc(C#N)cc1 | 0.0 |
| CC#C/C=C\C(=O)Cc1ccc(C#N)cc1 | 1.2 |

C12H21NS (±0.2 kcal/mol)

| isomer | ΔH relative to the lowest isomer listed (kcal/mol) |
| --- | --- |
| C1CC[C@@H]2C[C@@H]3SCNC[C@H]3C[C@H]2C1 | 0.0 |
| C1CC[C@@H]2C[C@H]3SCNC[C@@H]3C[C@H]2C1 | 6.6 |
| C1CC[C@@H]2C[C@@H]3SCNC[C@@H]3C[C@H]2C1 | 7.3 |
| C1CC[C@H]2C[C@@H]3CNCS[C@H]3C[C@H]2C1 | 8.1 |

C4H4BrClO2 (±0.18 kcal/mol)

| isomer | ΔH relative to the lowest isomer listed (kcal/mol) |
| --- | --- |
| O=C(/C=C(\O)Br)CCl | 0.0 |
| O=C(/C=C(/O)Br)CCl | 11.1 |

C12H23NS (±0.2 kcal/mol)

| isomer | ΔH relative to the lowest isomer listed (kcal/mol) |
| --- | --- |
| CN1CC[C@@H]2CCCSCC[C@H]2CC1 | 0.0 |
| CN1CC[C@H]2CCCSCC[C@H]2CC1 | 1.6 |

C16H27ClN4O (±0.3 kcal/mol)

| isomer | ΔH relative to the lowest isomer listed (kcal/mol) |
| --- | --- |
| CNc1ccc(N(C)C)c(N(C)[C@@H]2CCC[C@@H](CCl)OC2)n1 | 0.0 |
| CNc1ccc(N(C)C)c(N(C)[C@@H]2CCC[C@H](CCl)OC2)n1 | 0.4 |